## Computed conformers of C[C@@H]1CSc2c(ccc(F)c2[C@H](O)c2ccccc2)C1 (isolated molecules, atoms numbered as in the SMILES, hydrogens last, from a machine-learned potential, ±0.4 kJ/mol)

conformer: shape, ΔE (kJ/mol)
- 1: C9-C11-C12-O13 -116°; C11-C12-O13-H30 -64°; C11-C12-C14-C15 -31°, 0.00
- 2: C9-C11-C12-O13 -118°; C11-C12-O13-H30 -62°; C11-C12-C14-C15 148°, 1.05
- 3: C9-C11-C12-O13 -119°; C11-C12-O13-H30 -62°; C11-C12-C14-C15 -31°, 1.06
- 4: C9-C11-C12-O13 54°; C11-C12-O13-H30 -65°; C11-C12-C14-C15 -26°, 2.15